# Computed vibrations (isolated molecules, harmonic)

## CCn1cc(S(N)(=O)=O)cn1, C5H9N3O2S

Vibrational wavenumbers, cm⁻¹: 20, 38, 96, 132, 147, 171, 225, 303, 331, 370, 392, 420, 480, 520, 582, 645, 648, 678, 698, 801, 842, 884, 886, 974, 1006, 1012, 1098, 1109, 1125, 1150, 1193, 1212, 1276, 1358, 1378, 1396, 1407, 1421, 1433, 1492, 1499, 1505, 1518, 1572, 1592, 3053, 3077, 3123, 3136, 3150, 3268, 3276, 3537, 3652
Zero-point energy: 408.6 kJ/mol
Entropy at 298.15 K (vibrations below 60 cm^-1 counted as 60): 438.1 J/(mol K)
Rotational constants (GHz): 2.570, 0.522, 0.493

## C#CC/C(O)=C/C(=O)CC(C)(C)C, C11H16O2

Vibrational wavenumbers, cm⁻¹: 20, 48, 56, 87, 115, 166, 199, 215, 242, 262, 282, 290, 318, 322, 348, 376, 396, 425, 446, 469, 550, 574, 647, 649, 666, 740, 796, 825, 904, 928, 944, 952, 953, 954, 964, 967, 977, 1001, 1054, 1064, 1138, 1195, 1233, 1236, 1263, 1277, 1318, 1328, 1350, 1403, 1407, 1410, 1433, 1460, 1471, 1483, 1486, 1489, 1492, 1512, 1514, 1522, 1648, 1692, 2186, 3023, 3026, 3032, 3040, 3048, 3087, 3098, 3098, 3103, 3104, 3108, 3111, 3120, 3129, 3236, 3463
Zero-point energy: 645.8 kJ/mol
Entropy at 298.15 K (vibrations below 60 cm^-1 counted as 60): 499.7 J/(mol K)
Rotational constants (GHz): 1.232, 0.443, 0.358

## O=C1OC[C@@H](c2ccc(C(F)(F)F)cc2)[C@H]1F, C11H8F4O2

Vibrational wavenumbers, cm⁻¹: 3, 38, 56, 63, 124, 133, 183, 211, 231, 262, 279, 318, 405, 409, 414, 432, 497, 534, 585, 610, 640, 668, 692, 700, 741, 766, 782, 852, 856, 861, 898, 943, 978, 995, 1006, 1038, 1065, 1085, 1094, 1136, 1139, 1182, 1201, 1208, 1213, 1227, 1241, 1276, 1323, 1329, 1345, 1359, 1363, 1380, 1410, 1457, 1529, 1562, 1629, 1671, 1863, 3049, 3080, 3142, 3150, 3181, 3205, 3212, 3219
Zero-point energy: 464.9 kJ/mol
Entropy at 298.15 K (vibrations below 60 cm^-1 counted as 60): 500.9 J/(mol K)
Rotational constants (GHz): 1.554, 0.183, 0.180

## OB(O)/C=C(\O)CBr, C3H6BBrO3

Vibrational wavenumbers, cm⁻¹: 43, 77, 106, 186, 207, 335, 363, 465, 491, 522, 551, 624, 649, 701, 739, 811, 843, 908, 942, 1008, 1038, 1149, 1162, 1248, 1314, 1367, 1445, 1466, 1483, 1682, 3117, 3171, 3196, 3660, 3862, 3898
Zero-point energy: 268.1 kJ/mol
Entropy at 298.15 K (vibrations below 60 cm^-1 counted as 60): 398.2 J/(mol K)
Rotational constants (GHz): 3.626, 0.511, 0.484

## C[C@@H](CC=O)CCCO, C7H14O2

Vibrational wavenumbers, cm⁻¹: 46, 106, 123, 167, 180, 216, 225, 258, 314, 345, 405, 437, 537, 547, 684, 732, 754, 847, 871, 922, 933, 968, 1003, 1032, 1056, 1114, 1129, 1142, 1188, 1201, 1238, 1254, 1312, 1317, 1360, 1385, 1396, 1411, 1412, 1420, 1424, 1436, 1450, 1483, 1498, 1508, 1510, 1520, 1770, 2941, 3009, 3011, 3024, 3028, 3034, 3040, 3057, 3076, 3088, 3094, 3102, 3115, 3772
Zero-point energy: 538.2 kJ/mol
Entropy at 298.15 K (vibrations below 60 cm^-1 counted as 60): 414.2 J/(mol K)
Rotational constants (GHz): 1.803, 1.341, 0.864

## COC(=O)c1ccc2c(C#N)c[nH]c2c1, C11H8N2O2

Vibrational wavenumbers, cm⁻¹: 47, 61, 92, 127, 154, 160, 182, 238, 289, 307, 320, 379, 428, 447, 501, 513, 531, 547, 599, 626, 630, 725, 757, 784, 791, 830, 843, 851, 914, 928, 983, 1024, 1073, 1112, 1134, 1162, 1186, 1220, 1246, 1265, 1306, 1331, 1358, 1384, 1438, 1479, 1486, 1496, 1508, 1544, 1578, 1618, 1676, 1773, 2282, 3067, 3150, 3181, 3199, 3206, 3227, 3270, 3683
Zero-point energy: 450.1 kJ/mol
Entropy at 298.15 K (vibrations below 60 cm^-1 counted as 60): 467.7 J/(mol K)
Rotational constants (GHz): 1.749, 0.302, 0.258